Reaction energies (computed, isolated molecules, 298.15 K, ±0.8 kcal/mol)

reaction	reaction enthalpy (kcal/mol)	Gibbs energy of reaction (kcal/mol)	log10 K
CC(C)C1CCCC1N + chlorine, ClCl -> CC(C)(Cl)C1CCCC1N + hydrogen chloride, Cl	-34.0	-33.0	24.2
CS(=O)(=O)C(N)C(=O)OC[N+](=O)[O-] + methane, C -> CC(=O)OC[N+](=O)[O-] + CS(=O)(=O)CN	-0.3	-4.1	3.0
O=CC1CCC(C2CC2)CC1c1ccccc1 + chlorine, ClCl -> O=CC1CCC(C2CC2)CC1c1ccccc1Cl + hydrogen chloride, Cl	-29.1	-28.5	20.9